**Computed proton affinities (gas phase, 298.15 K, ±2 kJ/mol)**

**CC(C)CNC(=O)Cc1ccccc1**

ion formed: atom | proton affinity (kJ/mol)
- CC(C)CNC(=[OH+])Cc1ccccc1: O | 923

**N#CCCC(N)C(N)=O**

- N#CCCC([NH3+])C(N)=O: N | 913
- N#CCCC(N)C(N)=[OH+]: O | 895
- [NH+]#CCCC(N)C(N)=O: N | 814

**CC(=O)NC(C)CO**

- CC(=[OH+])NC(C)CO: O | 931

**CC(C)(C)CCCCO**

- CC(C)(C)CCCC[OH2+]: O | 795